**Electron affinities of radicals (calculated, isolated molecules, 298.15 K, from a machine-learned potential, ±0.6 kcal/mol)**

radical                     anion                        electron affinity (kcal/mol)
NC(=O)[CH]NC(=O)COc1ccccc1  NC(=O)[CH-]NC(=O)COc1ccccc1  38.5
NC(=O)CNC(=O)[CH]Oc1ccccc1  NC(=O)CNC(=O)[CH-]Oc1ccccc1  46.9
[NH]C(=O)CNC(=O)COc1ccccc1  [NH-]C(=O)CNC(=O)COc1ccccc1  79.0
NC(=O)C[N]C(=O)COc1ccccc1   NC(=O)C[N-]C(=O)COc1ccccc1   82.5